**Isomers, calculated (gas phase, 298.15 K)**

C8H14ClNO (±0.02 eV):

| isomer | ΔH relative to the lowest isomer listed (eV) |
| --- | --- |
| CC(C)(C)[C@@H]1CC(=O)N(Cl)C1 | 1.112 |
| CC(C)(C)N1C[C@@H](Cl)CC1=O | 0.000 |

C8H12O2 (±0.009 eV):

| isomer | ΔH relative to the lowest isomer listed (eV) |
| --- | --- |
| C=C/C=C\[C@@H](OC)OC=C | 0.074 |
| C=C/C=C/[C@@H](OC)OC=C | 0.000 |

C10H10ClN (±0.01 eV):

| isomer | ΔH relative to the lowest isomer listed (eV) |
| --- | --- |
| Nc1ccc(/C=C\C=C\Cl)cc1 | 0.132 |
| Nc1ccc(/C=C\C=C/Cl)cc1 | 0.112 |
| Nc1ccc(/C=C/C=C/Cl)cc1 | 0.030 |
| Nc1ccc(/C=C/C=C\Cl)cc1 | 0.000 |

C11H9NO2 (±0.03 eV):

| isomer | ΔH relative to the lowest isomer listed (eV) |
| --- | --- |
| Cc1cccc2ccc([N+](=O)[O-])cc12 | 2.309 |
| CC#CC(=O)CC(=O)c1ccncc1 | 2.218 |
| NC(=O)c1ccc(-c2ccco2)cc1 | 0.000 |

C7H17NO2SSi (±0.01 eV):

| isomer | ΔH relative to the lowest isomer listed (eV) |
| --- | --- |
| C[Si](C)(C)[C@@H]1NC[C@@H]1S(C)(=O)=O | 0.089 |
| C[Si](C)(C)[C@@H]1NC[C@H]1S(C)(=O)=O | 0.000 |

C5H12O4S (±0.02 eV):

| isomer | ΔH relative to the lowest isomer listed (eV) |
| --- | --- |
| COC[C@@](O)(OC)[S@@](C)=O | 0.547 |
| COC(O)(C[S@@](C)=O)OC | 0.052 |
| CO[C@@](O)(CCO)[S@@](C)=O | 0.000 |